## Computed reaction thermochemistry (isolated molecules, 298.15 K, from a machine-learned potential, ±0.6 kcal/mol)

| reaction | type | ΔH (kcal/mol) |
| --- | --- | --- |
| NCC1COC(F)C1 + chlorine (ClCl) ⇌ NCC1COC(F)C1Cl + hydrogen chloride (Cl) | chlorination of a saturated carbon | -27.5 |
| NCC1COC(F)C1 + methane (C) ⇌ CC1COC(F)C1 + methylamine (CN) | exchange of groups with methane | 4.7 |
| NCC1COC(F)C1 + chlorine (ClCl) ⇌ NCC1CC(F)OC1Cl + hydrogen chloride (Cl) | chlorination of a saturated carbon | -33.2 |